# Isomers, calculated (isolated molecules, 298.15 K, machine-learned potential, ±0.2 kcal/mol)

## C5H11NS2

isomer	ΔH relative to the lowest isomer listed (kcal/mol)
CS[C@H]1CS[C@H](C)N1	0.7
CS[C@H]1CS[C@@H](C)N1	0.0

## C11H10N8O2

isomer	ΔH relative to the lowest isomer listed (kcal/mol)
Nc1cc(NCc2nnno2)ccc1/N=N\c1cnco1	14.3
Nc1cc(NCc2nnno2)ccc1/N=N/c1cnco1	0.0

## C8H17NS

isomer	ΔH relative to the lowest isomer listed (kcal/mol)
CC[C@H]1CCC[C@H](SC)N1	1.5
CC[C@H]1CCC[C@@H](SC)N1	0.0